Bond dissociation enthalpy by substituent (calculated, gas phase, 298.15 K, machine-learned potential, ±2 kJ/mol):

substituent	molecule	product	bond dissociation enthalpy (kJ/mol)
bromo	CC(=O)NC(N)C(=O)NCBr	CC(=O)N[C](N)C(=O)NCBr + [H]	341
acetoxy	CC(=O)NC(N)C(=O)NCOC(C)=O	CC(=O)N[C](N)C(=O)NCOC(C)=O + [H]	342
methylsulfonyl	CC(=O)NC(N)C(=O)NCS(C)(=O)=O	CC(=O)N[C](N)C(=O)NCS(C)(=O)=O + [H]	342
carboxy	CC(=O)NC(N)C(=O)NCC(=O)O	CC(=O)N[C](N)C(=O)NCC(=O)O + [H]	343
2-furyl	CC(=O)NC(N)C(=O)NCc1ccco1	CC(=O)N[C](N)C(=O)NCc1ccco1 + [H]	344
methoxy	COCNC(=O)C(N)NC(C)=O	COCNC(=O)[C](N)NC(C)=O + [H]	344
amino	CC(=O)NC(N)C(=O)NCN	CC(=O)N[C](N)C(=O)NCN + [H]	344
trifluoromethyl	CC(=O)NC(N)C(=O)NCC(F)(F)F	CC(=O)N[C](N)C(=O)NCC(F)(F)F + [H]	345
methoxycarbonyl	COC(=O)CNC(=O)C(N)NC(C)=O	COC(=O)CNC(=O)[C](N)NC(C)=O + [H]	345
cyclopropyl	CC(=O)NC(N)C(=O)NCC1CC1	CC(=O)N[C](N)C(=O)NCC1CC1 + [H]	345
chloro	CC(=O)NC(N)C(=O)NCCl	CC(=O)N[C](N)C(=O)NCCl + [H]	346
isopropyl	CC(=O)NC(N)C(=O)NCC(C)C	CC(=O)N[C](N)C(=O)NCC(C)C + [H]	348

substituent	molecule	product	bond dissociation enthalpy (kJ/mol)
silyl	[SiH3]CCCc1cccs1	[CH2]C[SiH3] + [CH2]c1cccs1	303
H	CCCc1cccs1	[CH2]C + [CH2]c1cccs1	312
fluoromethyl	FCCCCc1cccs1	[CH2]CCF + [CH2]c1cccs1	314
difluoromethyl	FC(F)CCCc1cccs1	[CH2]CC(F)F + [CH2]c1cccs1	315
hydroxy	OCCCc1cccs1	[CH2]CO + [CH2]c1cccs1	317
4-methoxyphenyl	COc1ccc(CCCc2cccs2)cc1	[CH2]Cc1ccc(OC)cc1 + [CH2]c1cccs1	320

substituent	molecule	product	bond dissociation enthalpy (kJ/mol)
amino	NC(=O)c1nc(N)co1	NC(=O)c1nc(N)[c]o1 + [H]	500
phenyl	NC(=O)c1nc(-c2ccccc2)co1	NC(=O)c1nc(-c2ccccc2)[c]o1 + [H]	507
tert-butyl	CC(C)(C)c1coc(C(N)=O)n1	CC(C)(C)c1[c]oc(C(N)=O)n1 + [H]	508
aminomethyl	NCc1coc(C(N)=O)n1	NCc1[c]oc(C(N)=O)n1 + [H]	509
H	NC(=O)c1ncco1	NC(=O)c1nc[c]o1 + [H]	509
methoxycarbonyl	COC(=O)c1coc(C(N)=O)n1	COC(=O)c1[c]oc(C(N)=O)n1 + [H]	513
formyl	NC(=O)c1nc(C=O)co1	NC(=O)c1nc(C=O)[c]o1 + [H]	514
acetoxy	CC(=O)Oc1coc(C(N)=O)n1	CC(=O)Oc1[c]oc(C(N)=O)n1 + [H]	515
trifluoromethyl	NC(=O)c1nc(C(F)(F)F)co1	NC(=O)c1nc(C(F)(F)F)[c]o1 + [H]	516
carbamoyl	NC(=O)c1coc(C(N)=O)n1	NC(=O)c1[c]oc(C(N)=O)n1 + [H]	516
fluoro	NC(=O)c1nc(F)co1	NC(=O)c1nc(F)[c]o1 + [H]	518
nitro	NC(=O)c1nc([N+](=O)[O-])co1	NC(=O)c1nc([N+](=O)[O-])[c]o1 + [H]	520